# Geometry and vibrations (calculated, isolated molecules, Å, at the energy minimum)

## C[C@H](c1cnon1)[C@@H]1CCCCc2[nH]nnc2C1, C12H17N5O

35
C12H17N5O
C 1.996 -2.328 0.491
C 1.562 -0.893 0.791
C 1.860 -0.574 2.221
C 1.356 -1.184 3.406
N 1.884 -0.607 4.445
O 2.714 0.358 3.948
N 2.689 0.366 2.576
C 0.075 -0.627 0.487
C -0.318 -1.011 -0.943
C 0.310 -0.158 -2.064
C -0.683 0.699 -2.855
C -1.187 1.953 -2.131
C -1.987 1.676 -0.904
N -3.332 1.786 -0.815
N -3.787 1.434 0.398
N -2.748 1.087 1.102
C -1.624 1.227 0.343
C -0.269 0.838 0.811
H 1.356 -3.046 1.006
H 3.021 -2.491 0.820
H 1.949 -2.538 -0.576
H 2.169 -0.208 0.194
H 0.654 -1.990 3.526
H -0.520 -1.261 1.156
H -0.069 -2.060 -1.099
H -1.404 -0.958 -1.015
H 0.810 -0.818 -2.773
H 1.094 0.491 -1.664
H -0.203 1.029 -3.778
H -1.536 0.082 -3.148
H -0.329 2.570 -1.854
H -1.786 2.549 -2.822
H -3.985 2.107 -1.508
H -0.203 1.007 1.885
H 0.474 1.491 0.344

Harmonic vibrations (cm^-1): 31, 40, 55, 79, 94, 135, 176, 193, 210, 222, 252, 289, 293, 338, 365, 399, 411, 439, 475, 483, 562, 583, 638, 640, 700, 720, 728, 737, 784, 794, 828, 862, 882, 887, 892, 909, 916, 934, 1000, 1002, 1015, 1022, 1035, 1046, 1064, 1084, 1088, 1107, 1126, 1152, 1154, 1192, 1212, 1224, 1229, 1267, 1268, 1281, 1300, 1317, 1342, 1350, 1364, 1369, 1375, 1386, 1396, 1402, 1404, 1416, 1431, 1464, 1477, 1487, 1492, 1499, 1504, 1504, 1523, 1529, 1610, 1640, 3008, 3027, 3029, 3034, 3036, 3038, 3054, 3056, 3073, 3075, 3084, 3095, 3101, 3114, 3132, 3269, 3658
Zero-point energy: 771.6 kJ/mol
Entropy at 298.15 K (vibrations below 60 cm^-1 counted as 60): 523.9 J/(mol K)
Rotational constants (GHz): 0.736, 0.263, 0.220

## C[C@](c1cnsn1)([C@H]1CC[C@H]([Si](C)(C)C)[C@H]1C=O)[Si](C)(C)C, C16H30N2OSSi2

52
C16H30N2OSSi2
C -2.715 0.832 -0.509
C -1.202 0.952 -0.746
C -0.851 0.489 -2.133
C -1.756 0.214 -3.201
N -1.175 -0.135 -4.335
S 0.426 -0.122 -4.061
N 0.417 0.332 -2.500
C -0.336 0.166 0.263
C -0.530 0.449 1.752
C 0.408 -0.569 2.400
C 0.327 -1.833 1.503
Si 1.994 -2.636 1.156
C 1.719 -4.199 0.173
C 2.826 -3.036 2.781
C 3.043 -1.436 0.179
C -0.365 -1.381 0.179
C -1.737 -1.988 0.135
O -2.133 -2.714 -0.747
Si -0.747 2.823 -0.699
C -1.733 3.704 0.626
C -1.199 3.570 -2.351
C 1.082 3.031 -0.394
H -3.099 -0.164 -0.732
H -2.962 1.070 0.524
H -3.267 1.533 -1.138
H -2.833 0.260 -3.147
H 0.703 0.418 0.032
H -1.563 0.266 2.056
H -0.281 1.475 2.023
H 1.422 -0.159 2.405
H 0.150 -0.788 3.435
H -0.300 -2.583 1.998
H 2.667 -4.678 -0.074
H 1.120 -4.916 0.736
H 1.195 -3.995 -0.762
H 2.970 -2.140 3.388
H 2.230 -3.741 3.363
H 3.806 -3.487 2.618
H 3.271 -0.538 0.756
H 2.548 -1.122 -0.743
H 3.993 -1.897 -0.096
H 0.153 -1.719 -0.719
H -2.383 -1.773 1.009
H -2.802 3.677 0.411
H -1.432 4.753 0.659
H -1.581 3.285 1.620
H -2.239 3.374 -2.616
H -0.571 3.181 -3.154
H -1.068 4.654 -2.319
H 1.369 2.714 0.610
H 1.661 2.449 -1.112
H 1.360 4.081 -0.503

Harmonic vibrations (cm^-1): 20, 27, 41, 48, 55, 61, 76, 79, 104, 116, 142, 143, 148, 156, 166, 172, 174, 184, 187, 195, 199, 205, 211, 218, 226, 231, 246, 259, 269, 275, 284, 309, 334, 337, 369, 374, 452, 471, 532, 545, 592, 627, 641, 661, 679, 683, 690, 697, 701, 701, 702, 728, 745, 763, 770, 773, 785, 786, 820, 846, 858, 860, 863, 864, 866, 870, 872, 888, 895, 936, 950, 977, 991, 1001, 1031, 1046, 1083, 1097, 1102, 1143, 1159, 1174, 1227, 1232, 1236, 1278, 1286, 1288, 1290, 1290, 1293, 1296, 1298, 1315, 1322, 1333, 1348, 1371, 1377, 1391, 1419, 1424, 1456, 1458, 1458, 1459, 1460, 1463, 1468, 1470, 1471, 1471, 1476, 1478, 1497, 1504, 1507, 1511, 1526, 1764, 2894, 3003, 3020, 3024, 3024, 3025, 3026, 3026, 3029, 3030, 3033, 3046, 3071, 3093, 3094, 3101, 3102, 3104, 3104, 3106, 3107, 3108, 3109, 3109, 3110, 3111, 3117, 3123, 3125, 3232
Zero-point energy: 1136.3 kJ/mol
Entropy at 298.15 K (vibrations below 60 cm^-1 counted as 60): 762.6 J/(mol K)
Rotational constants (GHz): 0.309, 0.174, 0.149

## C[C@](c1cnsn1)([C@H]1CC[C@H]([Si](C)(C)C)[C@@H]1C=O)[Si](C)(C)C, C16H30N2OSSi2

52
C16H30N2OSSi2
C 1.457 -0.882 -1.410
C 0.385 0.194 -1.626
C 1.047 1.527 -1.846
C 2.427 1.762 -2.127
N 2.740 3.032 -2.320
S 1.366 3.881 -2.152
N 0.345 2.657 -1.831
C -0.577 0.313 -0.418
C -1.404 -0.951 -0.102
C -1.463 -1.027 1.424
C -0.067 -0.552 1.848
Si 0.236 -0.449 3.717
C -1.327 -0.197 4.705
C 0.922 -2.133 4.182
C 1.532 0.834 4.130
C 0.151 0.658 0.930
C -0.436 1.944 1.446
O -1.004 2.068 2.506
Si -0.573 -0.178 -3.254
C -0.945 -2.004 -3.410
C 0.521 0.322 -4.687
C -2.155 0.808 -3.298
H 1.007 -1.853 -1.214
H 2.090 -0.997 -2.292
H 2.109 -0.640 -0.567
H 3.199 1.012 -2.191
H -1.266 1.128 -0.653
H -2.388 -0.919 -0.570
H -0.896 -1.842 -0.474
H -1.706 -2.027 1.783
H -2.219 -0.342 1.815
H 0.642 -1.318 1.505
H -1.769 0.778 4.514
H -1.109 -0.279 5.771
H -2.066 -0.964 4.464
H 1.880 -2.322 3.694
H 1.077 -2.212 5.259
H 0.238 -2.932 3.889
H 1.159 1.847 3.986
H 1.841 0.734 5.172
H 2.424 0.705 3.513
H 1.211 0.861 0.749
H -0.337 2.803 0.759
H -1.430 -2.187 -4.371
H -1.614 -2.362 -2.629
H -0.036 -2.607 -3.384
H 0.691 1.399 -4.709
H 1.494 -0.170 -4.648
H 0.050 0.040 -5.630
H -2.639 0.691 -4.270
H -1.956 1.869 -3.143
H -2.860 0.480 -2.534

Harmonic vibrations (cm^-1): 26, 36, 39, 51, 56, 70, 82, 93, 115, 125, 135, 142, 151, 157, 161, 168, 173, 177, 186, 187, 195, 206, 210, 217, 232, 233, 238, 258, 269, 273, 287, 304, 326, 342, 360, 388, 451, 470, 534, 596, 619, 634, 649, 680, 682, 687, 694, 698, 702, 702, 714, 725, 744, 764, 769, 771, 784, 791, 821, 829, 859, 861, 864, 865, 866, 870, 876, 891, 899, 925, 952, 957, 981, 996, 1010, 1017, 1083, 1086, 1127, 1134, 1146, 1181, 1215, 1229, 1234, 1261, 1283, 1284, 1287, 1289, 1291, 1296, 1301, 1314, 1318, 1332, 1345, 1363, 1366, 1391, 1416, 1418, 1456, 1457, 1459, 1462, 1463, 1465, 1468, 1468, 1471, 1476, 1479, 1483, 1494, 1502, 1506, 1508, 1518, 1770, 2942, 2979, 3019, 3022, 3024, 3025, 3028, 3029, 3029, 3030, 3040, 3043, 3052, 3086, 3088, 3098, 3099, 3100, 3103, 3104, 3105, 3106, 3110, 3110, 3122, 3126, 3127, 3128, 3143, 3232
Zero-point energy: 1136.5 kJ/mol
Entropy at 298.15 K (vibrations below 60 cm^-1 counted as 60): 760.0 J/(mol K)
Rotational constants (GHz): 0.348, 0.149, 0.125